Computed isomers (gas phase, 298.15 K, from a machine-learned potential, ±3 kJ/mol)

**C8H6N4O4**

isomer: ΔH relative to the lowest isomer listed (kJ/mol)
O=C(Oc1nn[nH]n1)[C@H]1COc2ccoc21: 0.0
O=[N+]([O-])Cc1nccnc1C#CO/C=N/O: 379.3

**C11H11NO2**

CC1(c2ccc(C#N)cc2)OCCO1: 0.0
COCCC(=O)c1ccc(C#N)cc1: 19.6
C=C/C=C/C(=O)OCc1ccncc1: 35.7
C#CCNc1cccc(OC(C)=O)c1: 110.7
COCc1cc(-c2ccccc2)on1: 119.4

**C8H9N3O3S**

CC(=O)c1nsnc1N(C(C)=O)C(C)=O: 0.0
CSNC(=O)Nc1ccc([N+](=O)[O-])cc1: 244.0
CC(C)(C)Oc1snnc1C#C[N+](=O)[O-]: 650.2